Calculated conformers (gas phase, atoms numbered as in the SMILES, hydrogens last, ±0.1 kcal/mol)

CC(=O)[C@]1(CN)C[C@H](/C=N\c2ccc[nH]2)[C@H](/C(S)=N\O)[C@@H]1B(O)O:

conformer: shape | energy above the lowest (kcal/mol)
1: C1-C2-C4-C5 -6°; C2-C4-C5-N6 -64°; C4-C5-N6-H30 -83°; C7-C8-C9-N10 179°; C9-N10-C11-C12 -29° | 0.00
2: C1-C2-C4-C5 70°; C2-C4-C5-N6 55°; C4-C5-N6-H30 46°; C7-C8-C9-N10 60°; C9-N10-C11-C12 -148° | 5.00
3: C1-C2-C4-C5 78°; C2-C4-C5-N6 -65°; C4-C5-N6-H30 -73°; C7-C8-C9-N10 147°; C9-N10-C11-C12 -108° | 5.63

CC(=O)[C@]1(CN)C[C@@H](/C=N/c2ccc[nH]2)[C@H](/C(S)=N\O)[C@H]1B(O)O:

1: C1-C2-C4-C5 -53°; C2-C4-C5-N6 166°; C4-C5-N6-H30 -160°; C7-C8-C9-N10 -122°; C9-N10-C11-C12 2°; hydrogen bond O24-H···O20 1.88 Å | 0.00
2: C1-C2-C4-C5 137°; C2-C4-C5-N6 -65°; C4-C5-N6-H30 83°; C7-C8-C9-N10 -119°; C9-N10-C11-C12 -8°; hydrogen bond O23-H···O20 1.89 Å; hydrogen bond O24-H···O3 1.96 Å | 1.70
3: C1-C2-C4-C5 -171°; C2-C4-C5-N6 57°; C4-C5-N6-H30 171°; C7-C8-C9-N10 -126°; C9-N10-C11-C12 -157°; hydrogen bond N6-H···O3 2.20 Å; hydrogen bond O24-H···N6 1.68 Å | 2.01
4: C1-C2-C4-C5 -111°; C2-C4-C5-N6 62°; C4-C5-N6-H30 -79°; C7-C8-C9-N10 106°; C9-N10-C11-C12 -16° | 8.73